Conformers (computed, gas phase, atoms numbered as in the SMILES, hydrogens last, ±0.1 kcal/mol)

**CC(=O)[C@@H]1OCC[C@@]2(C(=O)Cc3ccncn3)CCCCS[C@H]12**

| conformer | shape | energy above the lowest (kcal/mol) |
| --- | --- | --- |
| 1 | C1-C2-C4-O5 -160°; C7-C8-C9-O10 -136°; C8-C9-C11-C12 172°; C9-C11-C12-C13 68°; C2 on C4 axial; C9 on C8 axial; C18 on C8 equatorial; S22 on C23 equatorial | 0.00 |
| 2 | C1-C2-C4-O5 -162°; C7-C8-C9-O10 -131°; C8-C9-C11-C12 165°; C9-C11-C12-C13 -54°; C2 on C4 axial; C9 on C8 axial; C18 on C8 equatorial; S22 on C23 equatorial | 0.34 |
| 3 | C1-C2-C4-O5 -163°; C7-C8-C9-O10 -129°; C8-C9-C11-C12 177°; C9-C11-C12-C13 -63°; C2 on C4 axial; C9 on C8 axial; C18 on C8 equatorial; S22 on C23 equatorial | 0.41 |
| 4 | C1-C2-C4-O5 -143°; C7-C8-C9-O10 25°; C8-C9-C11-C12 160°; C9-C11-C12-C13 54°; C2 on C4 axial; C9 on C8 axial; C18 on C8 equatorial; S22 on C23 equatorial | 0.78 |
| 5 | C1-C2-C4-O5 3°; C7-C8-C9-O10 -103°; C8-C9-C11-C12 98°; C9-C11-C12-C13 49°; C2 on C4 axial; C9 on C8 axial; C18 on C8 equatorial; S22 on C23 equatorial | 2.01 |

**CC(=O)[C@@H]1OCC[C@]2(C(=O)Cc3ccncn3)CCCCS[C@@H]12**

| conformer | shape | energy above the lowest (kcal/mol) |
| --- | --- | --- |
| 1 | C1-C2-C4-O5 61°; C7-C8-C9-O10 114°; C8-C9-C11-C12 113°; C9-C11-C12-C13 74°; C2 on C4 equatorial; C9 on C8 axial; C18 on C8 equatorial; S22 on C23 equatorial | 0.00 |
| 2 | C1-C2-C4-O5 -95°; C7-C8-C9-O10 98°; C8-C9-C11-C12 71°; C9-C11-C12-C13 -127°; C2 on C4 equatorial; C9 on C8 axial; C18 on C8 equatorial; S22 on C23 equatorial | 2.21 |
| 3 | C1-C2-C4-O5 55°; C7-C8-C9-O10 -48°; C8-C9-C11-C12 150°; C9-C11-C12-C13 102°; C2 on C4 equatorial; C9 on C8 axial; C18 on C8 equatorial; S22 on C23 equatorial | 2.31 |
| 4 | C1-C2-C4-O5 65°; C7-C8-C9-O10 90°; C8-C9-C11-C12 163°; C9-C11-C12-C13 73°; C2 on C4 equatorial; C9 on C8 axial; C18 on C8 equatorial; S22 on C23 equatorial | 2.36 |

**CC(=O)[C@@H]1OCC[C@]2(C(=O)Cc3ccncn3)CCCCS[C@H]12**

| conformer | shape | energy above the lowest (kcal/mol) |
| --- | --- | --- |
| 1 | C1-C2-C4-O5 178°; C7-C8-C9-O10 126°; C8-C9-C11-C12 -111°; C9-C11-C12-C13 -71°; C2 on C4 equatorial; C9 on C8 axial; C18 on C8 equatorial; S22 on C23 axial | 0.00 |
| 2 | C1-C2-C4-O5 5°; C7-C8-C9-O10 125°; C8-C9-C11-C12 -106°; C9-C11-C12-C13 -66°; C2 on C4 equatorial; C9 on C8 axial; C18 on C8 equatorial; S22 on C23 axial | 0.49 |
| 3 | C1-C2-C4-O5 7°; C7-C8-C9-O10 -21°; C8-C9-C11-C12 146°; C9-C11-C12-C13 82°; C2 on C4 equatorial; C9 on C8 axial; C18 on C8 equatorial; S22 on C23 axial | 1.55 |
| 4 | C1-C2-C4-O5 3°; C7-C8-C9-O10 136°; C8-C9-C11-C12 122°; C9-C11-C12-C13 79° | 2.52 |
| 5 | C1-C2-C4-O5 0°; C7-C8-C9-O10 96°; C8-C9-C11-C12 74°; C9-C11-C12-C13 71° | 3.52 |

**CC(=O)[C@@H]1OCCC[C@@H]1C(=O)N[C@@H]1CCc2n[nH]cc21**

| conformer | shape | energy above the lowest (kcal/mol) |
| --- | --- | --- |
| 1 | C1-C2-C4-O5 178°; C8-C9-C10-O11 86°; C9-C10-N12-C13 -171°; C10-N12-C13-C14 -95°; C2 on C4 equatorial; C10 on C9 axial; hydrogen bond N12-H···O5 2.05 Å | 0.00 |
| 2 | C1-C2-C4-O5 -10°; C8-C9-C10-O11 -4°; C9-C10-N12-C13 -174°; C10-N12-C13-C14 -178°; C2 on C4 equatorial; C10 on C9 axial; hydrogen bond N12-H···O3 2.17 Å | 0.04 |
| 3 | C1-C2-C4-O5 -11°; C8-C9-C10-O11 -14°; C9-C10-N12-C13 177°; C10-N12-C13-C14 -79°; C2 on C4 equatorial; C10 on C9 axial; hydrogen bond N12-H···O3 2.14 Å | 0.36 |
| 4 | C1-C2-C4-O5 -7°; C8-C9-C10-O11 -130°; C9-C10-N12-C13 173°; C10-N12-C13-C14 -78°; C2 on C4 equatorial; C10 on C9 axial | 1.68 |

**CC(=O)[C@@H]1OCCC[C@H]1C(=O)N[C@@H]1CCc2n[nH]cc21**

| conformer | shape | energy above the lowest (kcal/mol) |
| --- | --- | --- |
| 1 | C1-C2-C4-O5 -43°; C8-C9-C10-O11 70°; C9-C10-N12-C13 -169°; C10-N12-C13-C14 -138°; C2 on C4 equatorial; C10 on C9 equatorial | 0.00 |
| 2 | C1-C2-C4-O5 -45°; C8-C9-C10-O11 68°; C9-C10-N12-C13 -174°; C10-N12-C13-C14 -83°; C2 on C4 equatorial; C10 on C9 equatorial | 0.71 |
| 3 | C1-C2-C4-O5 6°; C8-C9-C10-O11 51°; C9-C10-N12-C13 -164°; C10-N12-C13-C14 -114°; C2 on C4 equatorial; C10 on C9 equatorial | 1.87 |

**CC(=O)[C@@H]1OCCC[C@@H]1[Si](C)(C)C**

| conformer | shape | energy above the lowest (kcal/mol) |
| --- | --- | --- |
| 1 | C1-C2-C4-O5 -39°; C8-C9-Si10-C11 -153°; C2 on C4 axial; Si10 on C9 equatorial | 0.00 |
| 2 | C1-C2-C4-O5 -25°; C8-C9-Si10-C11 -104°; C2 on C4 equatorial; Si10 on C9 axial | 0.20 |
| 3 | C1-C2-C4-O5 4°; C8-C9-Si10-C11 49°; C2 on C4 equatorial; Si10 on C9 axial | 0.49 |
| 4 | C1-C2-C4-O5 -162°; C8-C9-Si10-C11 -84°; C2 on C4 equatorial; Si10 on C9 axial | 2.41 |